## Calculated bond dissociation enthalpy by substituent (gas phase, 298.15 K, ±3 kJ/mol)

substituent: molecule | product | bond dissociation enthalpy (kJ/mol)
amino: NCc1ccc2ccc(N)nc2c1 | NCc1[c]c2nc(N)ccc2cc1 + [H] | 480
methylthio: CSc1ccc2ccc(CN)cc2n1 | CSc1ccc2ccc(CN)[c]c2n1 + [H] | 480
isopropyl: CC(C)c1ccc2ccc(CN)cc2n1 | CC(C)c1ccc2ccc(CN)[c]c2n1 + [H] | 480
phenyl: NCc1ccc2ccc(-c3ccccc3)nc2c1 | NCc1[c]c2nc(-c3ccccc3)ccc2cc1 + [H] | 480
ethyl: CCc1ccc2ccc(CN)cc2n1 | CCc1ccc2ccc(CN)[c]c2n1 + [H] | 480
methyl: Cc1ccc2ccc(CN)cc2n1 | Cc1ccc2ccc(CN)[c]c2n1 + [H] | 480
ethynyl: C#Cc1ccc2ccc(CN)cc2n1 | C#Cc1ccc2ccc(CN)[c]c2n1 + [H] | 481
trifluoromethyl: NCc1ccc2ccc(C(F)(F)F)nc2c1 | NCc1[c]c2nc(C(F)(F)F)ccc2cc1 + [H] | 482